**Proton affinities, computed (gas phase, 298.15 K, ±0.02 eV)**

C=Cc1cccc(CCC(=O)OC)c1:

| ion formed | atom | proton affinity (eV) |
| --- | --- | --- |
| C=Cc1cccc(CCC(=[OH+])OC)c1 | O | 8.993 |
| C=Cc1cccc(CCC(=O)[OH+]C)c1 | O | 8.286 |

C=Cc1cccc(CCC(C)=O)c1:

| ion formed | atom | proton affinity (eV) |
| --- | --- | --- |
| C=Cc1cccc(CCC(C)=[OH+])c1 | O | 8.968 |

C=Cc1cccc(CCCN)c1:

| ion formed | atom | proton affinity (eV) |
| --- | --- | --- |
| C=Cc1cccc(CCC[NH3+])c1 | N | 9.908 |

C=Cc1cccc(CCN(C)C)c1:

| ion formed | atom | proton affinity (eV) |
| --- | --- | --- |
| C=Cc1cccc(CC[NH+](C)C)c1 | N | 10.208 |

C=Cc1cccc(CCN)c1:

| ion formed | atom | proton affinity (eV) |
| --- | --- | --- |
| C=Cc1cccc(CC[NH3+])c1 | N | 9.699 |

C=Cc1cccc(CCNC(C)=O)c1:

| ion formed | atom | proton affinity (eV) |
| --- | --- | --- |
| C=Cc1cccc(CCNC(C)=[OH+])c1 | O | 9.470 |

C=Cc1cccc(CCS(C)(=O)=O)c1:

| ion formed | atom | proton affinity (eV) |
| --- | --- | --- |
| C=Cc1cccc(CCS(C)(=O)=[OH+])c1 | O | 8.779 |

C=Cc1cccc(CCS)c1:

| ion formed | atom | proton affinity (eV) |
| --- | --- | --- |
| C=Cc1cccc(CC[SH2+])c1 | S | 8.515 |